# Isomers (calculated, isolated molecules, 298.15 K, machine-learned potential, ±0.3 kcal/mol)

## C6H11NO2S

{"isomer": "CSCC(=O)CNC(C)=O", "enthalpy_above_the_lowest_of_these_kcal_per_mol": 0.0}
{"isomer": "CC(=O)CC(=O)N(C)CS", "enthalpy_above_the_lowest_of_these_kcal_per_mol": 5.1}
{"isomer": "CSCN(C)C(=O)CC=O", "enthalpy_above_the_lowest_of_these_kcal_per_mol": 14.6}

## C13H12ClFN2OS

{"isomer": "CCO/C(=C/[C@@](F)(Cl)c1ccccn1)c1ccns1", "enthalpy_above_the_lowest_of_these_kcal_per_mol": 0.0}
{"isomer": "CCO/C(=C\\[C@@](F)(Cl)c1ccccn1)c1ccns1", "enthalpy_above_the_lowest_of_these_kcal_per_mol": 0.4}

## C17H27N3O2

{"isomer": "CCO[C@@H]1C[C@@H](NO)N(C(C)(C)C/C=C/c2ccncc2)C1", "enthalpy_above_the_lowest_of_these_kcal_per_mol": 0.0}
{"isomer": "CCO[C@@H]1C[C@H](NO)N(C(C)(C)C/C=C/c2ccncc2)C1", "enthalpy_above_the_lowest_of_these_kcal_per_mol": 0.9}
{"isomer": "CCO[C@@H]1C[C@H](NO)N(C(C)(C)C/C=C\\c2ccncc2)C1", "enthalpy_above_the_lowest_of_these_kcal_per_mol": 2.6}
{"isomer": "CCO[C@@H]1C[C@@H](NO)N(C(C)(C)C/C=C\\c2ccncc2)C1", "enthalpy_above_the_lowest_of_these_kcal_per_mol": 2.6}

## C13H20ClF2N3O5

{"isomer": "O=C(N[C@@]1(Cl)CCOCO1)N1CCC[C@H](/C=N/O)[C@]1(CO)C(F)F", "enthalpy_above_the_lowest_of_these_kcal_per_mol": 0.0}
{"isomer": "O=C(N[C@@]1(Cl)CCOCO1)N1CCC[C@H](/C=N/O)[C@@]1(CO)C(F)F", "enthalpy_above_the_lowest_of_these_kcal_per_mol": 1.0}
{"isomer": "O=C(N[C@@]1(Cl)CCOCO1)N1CCC[C@@H](/C=N\\O)[C@@]1(CO)C(F)F", "enthalpy_above_the_lowest_of_these_kcal_per_mol": 2.7}
{"isomer": "O=C(N[C@@]1(Cl)CCOCO1)N1CCC[C@@H](/C=N/O)[C@]1(CO)C(F)F", "enthalpy_above_the_lowest_of_these_kcal_per_mol": 3.5}